Heats of reaction (computed, isolated molecules, 298.15 K, machine-learned potential, ±0.8 kcal/mol):

reaction                                                                                  type                                                reaction enthalpy (kcal/mol)
c1ccc(OC2CCCCC2)cc1 + O[N+](=O)[O-] -> O=[N+]([O-])c1cccc(OC2CCCCC2)c1 + O                nitration of the aromatic ring with nitric acid     -31.7
c1ccc(OC2CCCCC2)cc1 + ClCl -> Clc1ccccc1OC1CCCCC1 + Cl                                    chlorination of the aromatic ring                   -28.3
c1ccc(OC2CCCCC2)cc1 + ClCl -> Clc1cccc(OC2CCCCC2)c1 + Cl                                  chlorination of the aromatic ring                   -30.0
c1ccc(OC2CCCCC2)cc1 + ClCl -> ClC1CCCC(Oc2ccccc2)C1 + Cl                                  chlorination of a saturated carbon                  -32.2
C[Si](C)(C)C1C=COC=C1 + BrBr -> C[Si](C)(C)C1C=COC(Br)C1Br                                addition of bromine to the C=C bond                 -26.8
C[Si](C)(C)C1C=COC=C1 + ClCl -> C[Si](C)(CCl)C1C=COC=C1 + Cl                              chlorination of a saturated carbon                  -25.9
C[Si](C)(C)C1C=COC=C1 + Br -> C[Si](C)(C)C1C=COC(Br)C1                                    addition of hydrogen bromide to the C=C bond        -15.8
C[Si](C)(C)C1C=COC=C1 + O -> C[Si](C)(C)C1C=COC(O)C1                                      addition of water to the C=C bond                   -13.8
CC(=O)c1cnc(Cc2ccccc2)cn1 + C -> CC=O + Cc1cnc(Cc2ccccc2)cn1                              exchange of groups with methane                     8.6
CC(=O)c1cnc(Cc2ccccc2)cn1 + C#N -> CC(O)(C#N)c1cnc(Cc2ccccc2)cn1                          addition of hydrogen cyanide to the carbonyl group  -9.2
CC(=O)c1cnc(Cc2ccccc2)cn1 + O[N+](=O)[O-] -> CC(=O)c1cnc(Cc2cccc([N+](=O)[O-])c2)cn1 + O  nitration of the aromatic ring with nitric acid     -30.5
CC(=O)c1cnc(Cc2ccccc2)cn1 + ClCl -> CC(=O)c1cnc(Cc2ccccc2Cl)cn1 + Cl                      chlorination of the aromatic ring                   -30.0
NC(CO)C(=O)NCCc1ccccc1 -> NC(C=O)C(=O)NCCc1ccccc1 + [H][H]                                loss of hydrogen from the alcohol                   18.4
NC(CO)C(=O)NCCc1ccccc1 + C -> CCO + NCC(=O)NCCc1ccccc1                                    exchange of groups with methane                     8.3
NC(CO)C(=O)NCCc1ccccc1 + O[N+](=O)[O-] -> NC(CO)C(=O)NCCc1ccc([N+](=O)[O-])cc1 + O        nitration of the aromatic ring with nitric acid     -29.9
NC(CO)C(=O)NCCc1ccccc1 + ClCl -> NC(C(=O)NCCc1ccccc1)C(O)Cl + Cl                          chlorination of a saturated carbon                  -34.5